Calculated electron affinities of radicals (isolated molecules, 298.15 K, machine-learned potential, ±0.5 kcal/mol)

radical: anion | electron affinity (kcal/mol)
[CH2]C(=O)C=COC(F)(F)F: [CH2-]C(=O)C=COC(F)(F)F | 53.7